Proton affinities (computed, gas phase, 298.15 K, ±0.4 kcal/mol):

OC1COC(C2CC2)C1

ion formed: atom; proton affinity (kcal/mol)
OC1C[OH+]C(C2CC2)C1: O; 205.0
[OH2+]C1COC(C2CC2)C1: O; 192.8

C=CC1CC(O)CO1

C=CC1CC(O)C[OH+]1: O; 201.5
C=CC1CC([OH2+])CO1: O; 193.6

NCCC(Cl)Cl

[NH3+]CCC(Cl)Cl: N; 216.8

[SiH3]C1=NNCC1

[SiH3]C1=[NH+]NCC1: N; 216.4
[SiH3]C1=N[NH2+]CC1: N; 216.0

NCc1ccc(N)cn1

NCc1ccc(N)c[nH+]1: N; 239.2
Nc1ccc(C[NH3+])nc1: N; 232.6
NCc1ccc([NH3+])cn1: N; 208.6

SC1CCCC1Br

[SH2+]C1CCCC1Br: S; 192.3

CC(=O)NCC(O)C#N

CC(=[OH+])NCC(O)C#N: O; 208.2
CC(=O)NCC(O)C#[NH+]: N; 190.5

NC(O)C=CC=O

[NH3+]C(O)C=CC=O: N; 217.9
NC(O)C=CC=[OH+]: O; 199.0